**Proton affinities, calculated (isolated molecules, 298.15 K, ±0.6 kcal/mol)**

COC(=O)OCN(C)C:

ion formed: atom; proton affinity (kcal/mol)
- COC(=O)OC[NH+](C)C: N; 225.2

C#Cc1cnc(NS(=O)(=O)c2nnon2)c(B(O)O)n1:

- C#Cc1cnc(NS(=O)(=O)c2nnon2)c(B(O)O)[nH+]1: N; 210.5
- C#Cc1c[nH+]c(NS(=O)(=O)c2nnon2)c(B(O)O)n1: N; 210.4
- C#Cc1cnc(NS(=O)(=[OH+])c2nnon2)c(B(O)O)n1: O; 182.9
- C#Cc1cnc(NS(=O)(=O)c2nno[nH+]2)c(B(O)O)n1: N; 180.9
- C#Cc1cnc(NS(=O)(=O)c2n[nH+]on2)c(B(O)O)n1: N; 169.2

ON=CC1CNCC1COc1ccnc2nncnc12:

- ON=CC1C[NH2+]CC1COc1ccnc2nncnc12: N; 233.1
- ON=CC1CNCC1COc1cc[nH+]c2nncnc12: N; 226.2
- ON=CC1CNCC1COc1ccnc2[nH+]ncnc12: N; 222.8
- O[NH+]=CC1CNCC1COc1ccnc2nncnc12: N; 222.0
- ON=CC1CNCC1COc1ccnc2n[nH+]cnc12: N; 220.6

Cc1ccc(C2C=CC=CC2=O)cc1:

- Cc1ccc(C2C=CC=CC2=[OH+])cc1: O; 216.3

CCc1cccc2cc(C(=O)O)[nH]c12:

- CCc1cccc2cc(C(O)=[OH+])[nH]c12: O; 202.9

CC(C)(C)Sc1cnc(F)c(CC(=O)O)n1:

- CC(C)(C)Sc1cnc(F)c(CC(=O)O)[nH+]1: N; 219.3
- CC(C)(C)Sc1c[nH+]c(F)c(CC(=O)O)n1: N; 209.4
- CC(C)(C)[SH+]c1cnc(F)c(CC(=O)O)n1: S; 202.8